# Calculated geometry of O=C(c1snc2nncnc12)[C@](O)(c1ncns1)n1ccnc1, C11H6N8O2S2 (isolated molecules, Å, at the energy minimum)

Rotational constants (GHz): 0.433, 0.170, 0.155

29
O=C(c1snc2nncnc12)[C@](O)(c1ncns1)n1ccnc1 C11H6N8O2S2
C 0.8241 -2.1469 0.3509
H -0.1227 -3.4437 -2.4451
H 0.0559 5.3894 0.8460
C 1.1992 -1.0696 1.1564
N 1.2770 4.7775 -0.7192
H -1.4666 0.4750 -2.1987
O 1.0366 0.5042 -1.4376
N -0.9060 0.6245 -0.1291
N 0.2158 -4.5430 -0.7248
C 1.2649 0.3993 0.9551
C -1.6374 0.5367 1.0228
H -1.1996 0.6953 1.9941
S 1.6540 3.3196 -1.3780
N 1.3136 -3.2722 2.3501
C 0.9048 -3.3623 1.0767
N 0.5895 -4.5624 0.5126
C 0.6563 2.4879 -0.2748
H -3.9375 0.0100 -1.0711
C 0.4912 0.9932 -0.2549
O 1.9000 1.0867 1.7170
N 0.0567 3.2869 0.5648
S 1.6076 -1.7195 2.6679
N -2.8968 0.2752 0.7850
C 0.4405 4.5618 0.2709
C -1.7876 0.4373 -1.1748
N 0.4639 -2.1566 -0.9576
H 0.8251 -0.4503 -1.5049
C -2.9988 0.2137 -0.5876
C 0.1761 -3.3478 -1.4119